**Calculated isomers (isolated molecules, 298.15 K)**

**C9H18N2O (±0.5 kcal/mol)**

isomer: ΔH relative to the lowest isomer listed (kcal/mol)
CCO[C@H]1CC[C@@H]2CNC[C@@]21N: 30.3
CC(C)N1CCC(C(N)=O)CC1: 8.2
CC(C)[C@H]1CCC[C@@H](C(N)=O)N1: 0.0

**C2H8BNO2Si (±0.3 kcal/mol)**

OB(O)[C@H]1N[C@@H]1[SiH3]: 10.9
OB(O)[N@]1C[C@@H]1[SiH3]: 0.0

**C6H14N2 (±0.4 kcal/mol)**

CC1CCN(N)CC1: 23.5
NCN1CCCCC1: 10.0
CN1CCC(N)CC1: 10.0
NC[C@H]1CCCCN1: 7.0
C[C@H]1CCC[C@@H](N)N1: 0.0

**C7H13NO4S2 (±0.6 kcal/mol)**

CS[C@H]1C[C@@H]([N+](=O)[O-])C[C@@H]1S(C)(=O)=O: 24.9
C=C[C@H](N/C=C\S(C)(=O)=O)S(C)(=O)=O: 0.0

**C16H26BO3P (±0.3 kcal/mol)**

CP(C)c1cccc([C@H](O)[C@@H]2CC[C@@H](C)CC2)c1B(O)O: 0.0
CP(C)c1cccc([C@H](O)[C@@H]2CC[C@H](C)CC2)c1B(O)O: 0.0

**C17H25NOS2 (±0.9 kcal/mol)**

C[C@H](Oc1ccncc1S)[C@@H]1CSCC[C@H]2CCCC[C@H]21: 12.7
c1cc(C[C@H]2CCCSC2)ncc1OC[C@@H]1CCCCS1: 11.1
CC[C@H]1SCC[C@H]2[C@@H]([C@@H](C)c3ccccc3)SCN[C@@]12O: 0.0

**C15H13BrN2 (±0.8 kcal/mol)**

N#Cc1ccc([C@H](Br)CCc2ccncc2)cc1: 7.7
N#Cc1ccc([C@H](Br)Cc2ccc(N)cc2)cc1: 0.6
N#Cc1ccc(C[C@H](Br)c2ccc(N)cc2)cc1: 0.0

**C17H29N5O2 (±1 kcal/mol)**

CC(C)[C@H]1C[C@H](CCc2nnn[nH]2)[C@@H](C(=O)[C@@H]2COC[C@H](N)C2)C1: 49.5
CC(=O)c1nnc(N(CO[C@@]23CCC[C@@H]2CCC3)NC(C)(C)C)[nH]1: 49.0
O=C(N[C@H]1C[C@H]2CNCC[C@H]2CN1)N[C@@]12COCC[C@@]13CCN[C@H]32: 47.1
NC(=O)[C@]1(N)[C@H](NC(=O)N[C@]23CCCC[C@@H]2CCN3)CC[C@@H]2C[C@@H]21: 0.0